Heats of reaction, calculated (isolated molecules, 298.15 K, from a machine-learned potential, ±3 kJ/mol)

reaction: type; reaction enthalpy (kJ/mol)
- COc1cccc(NC(C)=O)c1 + ClCl → CC(=O)Nc1cccc(OCCl)c1 + Cl: chlorination of a saturated carbon; -124.5